**Computed electron affinities of radicals (isolated molecules, 298.15 K, ±0.02 eV)**

radical,anion,electron affinity (eV)
CC([CH]C=O)(C(N)Cl)C1CCCN1,CC([CH-]C=O)(C(N)Cl)C1CCCN1,2.354
CC(CC=O)(C(N)Cl)C1CCC[N]1,CC(CC=O)(C(N)Cl)C1CCC[N-]1,1.575